## Calculated heats of reaction (isolated molecules, 298.15 K, ±0.5 to 1 kcal/mol)

reaction: ΔH (kcal/mol) | Gibbs energy of reaction (kcal/mol)
- CC(=O)NCC(=O)C=CCc1ccccc1 + C = CC(=O)NCC=O + CC=CCc1ccccc1: 11.5 | 8.4
- CC(=O)NCC(=O)C=CCc1ccccc1 + ClCl = CC(=O)NCC(=O)C=CCc1ccccc1Cl + Cl: -30.0 | -29.1
- CC(C)n1cnnc1Br + Cl = CC(C)n1cnnc1Cl + Br: 0.9 | 0.9
- CC(C)n1cnnc1Br + ClCl = CC(C)n1c(Cl)nnc1Br + Cl: -25.6 | -25.0
- NC1CC(Cc2ccccc2)C(=O)O1 + O[N+](=O)[O-] = NC1CC(Cc2ccccc2[N+](=O)[O-])C(=O)O1 + O: -28.0 | -26.6
- NC1CC(Cc2ccccc2)C(=O)O1 + C = CC1CC(N)OC1=O + Cc1ccccc1: 3.8 | 0.1
- CC#Cc1cccnc1-c1ccc(F)cc1 + O[N+](=O)[O-] = CC#Cc1cc([N+](=O)[O-])cnc1-c1ccc(F)cc1 + O: -28.1 | -26.6
- CC#Cc1cccnc1-c1ccc(F)cc1 + ClCl = CC#Cc1cc(Cl)cnc1-c1ccc(F)cc1 + Cl: -28.2 | -27.7
- O=[N+]([O-])c1ccncc1O + 3 [H][H] = Nc1ccncc1O + 2 O: -111.5 | -108.7
- O=[N+]([O-])c1ccncc1O + ClCl = O=[N+]([O-])c1c(O)cncc1Cl + Cl: -20.7 | -20.2
- COC(=O)CCC(Cl)c1ccc(F)cc1 + C = CCCC(Cl)c1ccc(F)cc1 + COC=O: 10.6 | 7.8
- COC(=O)CCC(Cl)c1ccc(F)cc1 + ClCl = COC(=O)C(Cl)CC(Cl)c1ccc(F)cc1 + Cl: -25.5 | -24.9
- C#CN1CCN(OC)CC1 + ClCl = C#CN1CCN(OCCl)CC1 + Cl: -32.3 | -31.4
- C#CN1CCN(OC)CC1 + ClCl = C#CN1CCN(OC)CC1Cl + Cl: -31.5 | -30.9
- Nc1cccnc1C(F)(F)F + O[N+](=O)[O-] = Nc1cc([N+](=O)[O-])cnc1C(F)(F)F + O: -27.2 | -25.9
- Nc1cccnc1C(F)(F)F + O[N+](=O)[O-] = Nc1c([N+](=O)[O-])ccnc1C(F)(F)F + O: -28.4 | -27.1
- CCc1cccc(C(=O)NCBr)c1 + ClCl = CCc1ccc(Cl)c(C(=O)NCBr)c1 + Cl: -27.2 | -26.3
- CCc1cccc(C(=O)NCBr)c1 + ClCl = CC(Cl)c1cccc(C(=O)NCBr)c1 + Cl: -30.0 | -29.1
- FC(F)(F)CP + C = CC(F)(F)F + CP: 0.2 | -1.1
- FC(F)(F)CP + C = CCP + FC(F)F: 9.0 | 7.4
- CS(=O)(=O)C1CCN(S)C(=O)C1 + ClCl = O=C1CC(S(=O)(=O)CCl)CCN1S + Cl: -22.9 | -22.1
- CS(=O)(=O)C1CCN(S)C(=O)C1 + ClCl = CS(=O)(=O)C1(Cl)CCN(S)C(=O)C1 + Cl: -28.0 | -27.1
- Cc1cnnc(NCc2ccccc2)n1 + ClCl = ClCc1cnnc(NCc2ccccc2)n1 + Cl: -24.7 | -23.5
- Cc1cnnc(NCc2ccccc2)n1 + ClCl = Cc1cnnc(NCc2cccc(Cl)c2)n1 + Cl: -29.6 | -28.8